## Binding of pairs of molecules, computed (isolated molecules, best geometry found, against the relaxed molecules far apart, ±0.1 kcal/mol)

pair: interaction energy (kcal/mol) | closest contact
- [SiH3]/C=C/S with C (methane): -1.3 | H···H 2.90 Å
- Fc1ccccc1 (fluorobenzene) with O=c1cc[nH]c(=O)[nH]1 (uracil): -5.9 | C···H 2.43 Å
- [SH-] (hydrosulfide) with CCO (ethanol): -16.9 | S···H 2.20 Å

15
[SiH3]/C=C/S and C, interaction energy -1.3 kcal/mol
Si 0.067 -0.870 -1.907
C 0.161 0.816 -1.154
C 1.047 1.098 -0.190
S 1.260 2.607 0.668
H 0.269 -0.817 -3.369
H 1.118 -1.707 -1.293
H -1.254 -1.486 -1.660
H -0.522 1.599 -1.473
H 1.745 0.346 0.163
H 0.286 3.278 0.043
C -0.836 -0.973 2.036
H -0.525 0.023 2.340
H -1.365 -1.457 2.852
H -1.490 -0.897 1.172
H 0.040 -1.561 1.774

24
Fc1ccccc1 and O=c1cc[nH]c(=O)[nH]1, interaction energy -5.9 kcal/mol
F 2.056 1.837 1.684
C 2.121 0.920 0.708
C 2.161 -0.419 1.053
C 2.222 -1.364 0.033
C 2.241 -0.961 -1.300
C 2.196 0.395 -1.616
C 2.134 1.352 -0.607
H 2.127 -0.709 2.092
H 2.230 -2.414 0.284
H 2.289 -1.699 -2.087
H 2.214 0.711 -2.650
H 2.104 2.410 -0.823
O -4.534 0.530 1.346
C -3.458 0.331 0.823
C -2.794 1.211 -0.125
C -1.599 0.857 -0.629
N -0.981 -0.317 -0.287
C -1.505 -1.209 0.622
O -0.939 -2.229 0.952
N -2.735 -0.830 1.115
H -3.279 2.132 -0.397
H -1.055 1.471 -1.331
H -0.062 -0.539 -0.639
H -3.152 -1.465 1.778

11
[SH-] and CCO, interaction energy -16.9 kcal/mol
S 0.242 -2.480 1.375
H 1.547 -2.378 1.080
C 0.496 1.142 -0.095
C -0.845 0.482 -0.372
O -0.707 -0.721 -1.088
H 0.363 2.096 0.422
H 1.029 1.319 -1.029
H 1.092 0.481 0.533
H -1.474 1.144 -0.974
H -1.356 0.302 0.579
H -0.388 -1.388 -0.431